## Deprotonation enthalpies (computed, gas phase, 298.15 K, ±0.5 kcal/mol)

### C#CCNc1cccc(C2CC2)c1

| ion formed | atom | deprotonation enthalpy (kcal/mol) |
| --- | --- | --- |
| C#CC[N-]c1cccc(C2CC2)c1 | N | 359.5 |
| [C-]#CCNc1cccc(C2CC2)c1 | C | 370.9 |

### C#CCNc1cccc(C=C)c1

| ion formed | atom | deprotonation enthalpy (kcal/mol) |
| --- | --- | --- |
| C#CC[N-]c1cccc(C=C)c1 | N | 357.9 |
| [C-]#CCNc1cccc(C=C)c1 | C | 370.3 |

### C#CCNc1cccc(CC)c1

| ion formed | atom | deprotonation enthalpy (kcal/mol) |
| --- | --- | --- |
| C#CC[N-]c1cccc(CC)c1 | N | 360.4 |
| [C-]#CCNc1cccc(CC)c1 | C | 371.3 |

### C#CCNc1cccc(Cl)c1

| ion formed | atom | deprotonation enthalpy (kcal/mol) |
| --- | --- | --- |
| C#CC[N-]c1cccc(Cl)c1 | N | 353.0 |
| [C-]#CCNc1cccc(Cl)c1 | C | 368.2 |

### C#CCNc1cccc(F)c1

| ion formed | atom | deprotonation enthalpy (kcal/mol) |
| --- | --- | --- |
| C#CC[N-]c1cccc(F)c1 | N | 354.6 |
| [C-]#CCNc1cccc(F)c1 | C | 368.6 |

### C#CCNc1cccc(N(C)C)c1

| ion formed | atom | deprotonation enthalpy (kcal/mol) |
| --- | --- | --- |
| C#CC[N-]c1cccc(N(C)C)c1 | N | 361.0 |
| [C-]#CCNc1cccc(N(C)C)c1 | C | 372.0 |

### C#CCNc1cccc(N)c1

| ion formed | atom | deprotonation enthalpy (kcal/mol) |
| --- | --- | --- |
| C#CC[N-]c1cccc(N)c1 | N | 360.5 |
| C#CCNc1cccc([NH-])c1 | N | 366.0 |
| [C-]#CCNc1cccc(N)c1 | C | 371.6 |

### C#CCNc1cccc(OC(C)=O)c1

| ion formed | atom | deprotonation enthalpy (kcal/mol) |
| --- | --- | --- |
| C#CC[N-]c1cccc(OC(C)=O)c1 | N | 352.7 |
| C#CCNc1cccc(OC([CH2-])=O)c1 | C | 360.9 |
| [C-]#CCNc1cccc(OC(C)=O)c1 | C | 369.2 |

### C#CCNc1cccc(OC)c1

| ion formed | atom | deprotonation enthalpy (kcal/mol) |
| --- | --- | --- |
| C#CC[N-]c1cccc(OC)c1 | N | 358.6 |
| [C-]#CCNc1cccc(OC)c1 | C | 370.6 |

### C#CCNc1cccc(S(C)(=O)=O)c1

| ion formed | atom | deprotonation enthalpy (kcal/mol) |
| --- | --- | --- |
| C#CC[N-]c1cccc(S(C)(=O)=O)c1 | N | 348.0 |
| [C-]#CCNc1cccc(S(C)(=O)=O)c1 | C | 362.9 |
| C#CCNc1cccc(S([CH2-])(=O)=O)c1 | C | 364.1 |

### C#CCNc1cccc(SC)c1

| ion formed | atom | deprotonation enthalpy (kcal/mol) |
| --- | --- | --- |
| C#CC[N-]c1cccc(SC)c1 | N | 355.6 |
| [C-]#CCNc1cccc(SC)c1 | C | 369.4 |

### C#CCNc1ccccc1

| ion formed | atom | deprotonation enthalpy (kcal/mol) |
| --- | --- | --- |
| C#CC[N-]c1ccccc1 | N | 359.7 |
| [C-]#CCNc1ccccc1 | C | 370.9 |